**Calculated conformers (isolated molecules, atoms numbered as in the SMILES, hydrogens last, from a machine-learned potential, ±0.4 kJ/mol)**

O=C(CC(F)(F)F)OO[N+](=O)[O-]:

conformer,shape,energy above the lowest (kJ/mol)
1,O1-C2-C3-C4 17°; C2-C3-C4-F5 58°; O1-C2-O8-O9 -2°; C2-O8-O9-N10 81°; O8-O9-N10-O11 -2°,0.00
2,O1-C2-C3-C4 92°; C2-C3-C4-F5 -176°; O1-C2-O8-O9 2°; C2-O8-O9-N10 -81°; O8-O9-N10-O11 -178°,0.62
3,O1-C2-C3-C4 5°; C2-C3-C4-F5 60°; O1-C2-O8-O9 -179°; C2-O8-O9-N10 -95°; O8-O9-N10-O11 11°,15.67
4,O1-C2-C3-C4 86°; C2-C3-C4-F5 66°; O1-C2-O8-O9 -175°; C2-O8-O9-N10 105°; O8-O9-N10-O11 -2°,17.42
5,O1-C2-C3-C4 91°; C2-C3-C4-F5 62°; O1-C2-O8-O9 178°; C2-O8-O9-N10 -93°; O8-O9-N10-O11 12°,20.00

14
O=C(CC(F)(F)F)OO[N+](=O)[O-] conformer 1, 0.00 kJ/mol
O -0.81 1.01 0.53
C -0.31 -0.02 0.23
C 1.15 -0.41 0.25
C 1.98 0.53 1.09
F 1.54 0.59 2.34
F 2.01 1.76 0.59
F 3.24 0.08 1.12
O -1.00 -1.12 -0.26
O -2.38 -0.85 -0.31
N -2.66 -0.08 -1.56
O -1.73 0.19 -2.25
O -3.82 0.13 -1.64
H 1.26 -1.42 0.64
H 1.53 -0.39 -0.77

14
O=C(CC(F)(F)F)OO[N+](=O)[O-] conformer 2, 0.62 kJ/mol
O 0.30 -0.86 1.57
C 0.62 -0.25 0.60
C 1.05 -0.81 -0.73
C -0.11 -0.96 -1.68
F 0.30 -1.54 -2.81
F -1.08 -1.72 -1.16
F -0.65 0.21 -2.00
O 0.63 1.13 0.52
O 0.27 1.71 1.74
N -1.23 1.68 1.86
O -1.55 2.20 2.87
O -1.82 1.17 0.96
H 1.48 -1.80 -0.55
H 1.79 -0.16 -1.20

14
O=C(CC(F)(F)F)OO[N+](=O)[O-] conformer 3, 15.67 kJ/mol
O -0.79 1.93 0.83
C -0.25 1.14 0.13
C -0.59 -0.32 -0.04
C -1.83 -0.70 0.73
F -2.90 -0.01 0.34
F -2.09 -2.00 0.52
F -1.69 -0.53 2.04
O 0.81 1.62 -0.64
O 1.40 0.62 -1.45
N 2.57 0.05 -0.71
O 2.68 0.35 0.44
O 3.19 -0.66 -1.44
H 0.23 -0.94 0.33
H -0.75 -0.55 -1.09

14
O=C(CC(F)(F)F)OO[N+](=O)[O-] conformer 4, 17.42 kJ/mol
O -1.36 -0.59 2.04
C -0.83 -0.68 0.98
C -1.23 0.11 -0.25
C -0.56 1.46 -0.33
F 0.76 1.36 -0.48
F -1.03 2.14 -1.37
F -0.78 2.19 0.77
O 0.17 -1.64 0.87
O 0.81 -1.61 -0.38
N 2.18 -0.98 -0.19
O 2.43 -0.60 0.89
O 2.75 -1.00 -1.23
H -1.01 -0.43 -1.17
H -2.30 0.28 -0.16

NC(=O)n1nnc(SC[C@@]23CCCC[C@]2(B(O)O)CCC3)n1:

conformer,shape,energy above the lowest (kJ/mol)
1,H23-N1-C2-O3 -176°; N1-C2-N4-N5 -8°; N6-C7-S8-C9 -176°; C7-S8-C9-C10 94°; S8-C9-C10-C11 82°; C9 on C10 axial; C21 on C10 equatorial; B16 on C15 equatorial; C19 on C15 axial; hydrogen bond O17-H···O3 2.16 Å,0.00
2,H23-N1-C2-O3 170°; N1-C2-N4-N5 25°; N6-C7-S8-C9 159°; C7-S8-C9-C10 -110°; S8-C9-C10-C11 -54°; hydrogen bond O18-H···O3 2.09 Å,12.34
3,H23-N1-C2-O3 -1°; N1-C2-N4-N5 -2°; N6-C7-S8-C9 -170°; C7-S8-C9-C10 95°; S8-C9-C10-C11 -73°,18.48
4,H23-N1-C2-O3 -179°; N1-C2-N4-N5 0°; N6-C7-S8-C9 33°; C7-S8-C9-C10 88°; S8-C9-C10-C11 -74°,19.87

C#CC/C(O)=C/C1CC1:

conformer,shape,energy above the lowest (kJ/mol)
1,C2-C3-C4-O5 -179°; C3-C4-O5-H13 178°; C4-C6-C7-C8 126°,0.00
2,C2-C3-C4-O5 -65°; C3-C4-O5-H13 176°; C4-C6-C7-C8 57°,4.36
3,C2-C3-C4-O5 65°; C3-C4-O5-H13 179°; C4-C6-C7-C8 125°,4.95
4,C2-C3-C4-O5 49°; C3-C4-O5-H13 -27°; C4-C6-C7-C8 -146°,5.08

19
C#CC/C(O)=C/C1CC1 conformer 1, 0.00 kJ/mol
C -2.86 -1.96 1.41
C -1.67 -2.03 1.24
C -0.23 -2.13 1.03
C 0.41 -0.86 0.54
O 1.75 -1.07 0.35
C -0.20 0.30 0.32
C 0.52 1.51 -0.17
C 0.03 2.21 -1.40
C 1.32 1.44 -1.46
H -3.91 -1.90 1.57
H 0.26 -2.43 1.96
H -0.02 -2.92 0.31
H 2.12 -0.25 0.00
H -1.26 0.37 0.53
H 0.94 2.16 0.60
H 0.08 3.29 -1.42
H -0.83 1.77 -1.89
H 2.24 2.00 -1.53
H 1.31 0.51 -2.00

19
C#CC/C(O)=C/C1CC1 conformer 2, 4.36 kJ/mol
C -0.92 0.22 -3.75
C -0.97 0.82 -2.71
C -1.02 1.54 -1.44
C -0.75 0.65 -0.26
O -1.72 -0.29 -0.10
C 0.31 0.77 0.55
C 0.54 -0.14 1.70
C 0.62 -1.64 1.47
C 1.85 -0.85 1.82
H -0.88 -0.31 -4.67
H -2.01 1.98 -1.32
H -0.29 2.35 -1.44
H -1.46 -0.86 0.63
H 1.02 1.56 0.35
H 0.09 0.16 2.64
H 0.54 -1.98 0.45
H 0.21 -2.30 2.22
H 2.57 -0.69 1.04
H 2.27 -0.98 2.81

19
C#CC/C(O)=C/C1CC1 conformer 3, 4.95 kJ/mol
C 3.76 1.09 1.53
C 2.71 0.51 1.62
C 1.43 -0.19 1.73
C 0.65 -0.16 0.45
O 1.27 -0.85 -0.54
C -0.53 0.45 0.30
C -1.28 0.46 -0.98
C -2.71 -0.02 -1.00
C -1.64 -0.85 -1.66
H 4.69 1.59 1.45
H 1.61 -1.23 2.01
H 0.83 0.27 2.52
H 0.72 -0.81 -1.32
H -0.93 1.00 1.15
H -1.07 1.28 -1.65
H -3.41 0.50 -1.64
H -3.11 -0.39 -0.07
H -1.62 -0.89 -2.74
H -1.35 -1.76 -1.16

19
C#CC/C(O)=C/C1CC1 conformer 4, 5.08 kJ/mol
C -0.44 1.28 -3.93
C -0.82 0.61 -3.01
C -1.27 -0.14 -1.83
C -0.59 0.35 -0.58
O -0.59 1.70 -0.40
C -0.07 -0.47 0.34
C 0.58 -0.01 1.58
C 1.74 -0.80 2.13
C 0.41 -0.84 2.83
H -0.10 1.86 -4.76
H -1.09 -1.20 -1.96
H -2.35 0.00 -1.73
H -0.63 2.13 -1.26
H -0.13 -1.53 0.16
H 0.62 1.06 1.71
H 2.04 -1.68 1.58
H 2.54 -0.25 2.59
H 0.32 -0.32 3.77
H -0.17 -1.74 2.76